Car of single atoms of Cl and Na, Na14Cl12, computed

Start (Å):
Na (-9.26, 0.02, -0.12); Cl (-6.45, -0.07, 0.02); Na (-3.75, 0.00, -0.03); Cl (-1.24, -0.08, -0.07); Cl (1.60, 0.04, 0.02); Na (4.40, 0.02, 0.03); Cl (7.09, -0.07, 0.01); Cl (9.19, 0.44, 0.05); Cl (9.31, 3.30, -0.07); Na (6.90, 3.80, -0.01); Na (4.50, 3.90, -0.06); Cl (3.29, 6.38, 0.02); Na (0.97, 7.51, 0.04); Cl (-1.66, 7.42, -0.06); Cl (-3.97, 6.75, -0.02); Na (-5.21, 4.32, -0.07); Na (-7.57, 3.66, 0.04); Cl (-9.29, 2.59, -0.01); Na (-2.96, -2.73, -0.07); Na (-8.19, -2.71, -0.03); Na (-6.82, -5.02, -0.11); Na (-4.26, -5.02, 0.03); Na (8.16, -2.74, 0.06); Na (3.05, -2.76, -0.03); Cl (4.26, -4.90, 0.02); Cl (6.92, -4.94, 0.04)

Relaxed: Na14Cl12
Energy released: 651 kcal/mol, ±2%

Relaxed positions (Å):
Na -7.57 2.98 0.27
Cl -5.06 2.12 0.37
Na -2.59 2.39 1.30
Cl -1.48 0.44 -0.09
Cl 2.05 -1.15 2.99
Na 4.63 -1.03 2.79
Cl 5.97 0.17 0.93
Cl 8.61 -1.74 -1.28
Cl 6.68 2.79 -1.92
Na 7.90 0.69 -1.13
Na 4.74 2.06 -0.49
Cl 2.13 1.89 -0.32
Na -0.13 2.62 -1.17
Cl -1.96 4.30 -0.36
Cl -6.91 5.12 -1.26
Na -4.46 4.42 -0.98
Na -9.42 5.53 -0.92
Cl -10.02 3.58 0.51
Na 1.15 -0.34 0.68
Na -4.15 -0.17 -0.78
Na -4.74 -3.16 -2.07
Na -1.53 -2.31 -0.97
Na 6.74 -2.37 0.28
Na 2.46 -3.42 1.65
Cl 0.90 -2.78 -0.33
Cl 5.04 -3.49 1.93

---

Ladder of single atoms of H and Li, H8Li8

Start (Å):
Li (-0.09, 1.30, -0.10); Li (0.00, 2.58, -0.04); Li (0.03, 3.84, -0.03); Li (0.02, 5.10, -0.02); Li (-0.03, 6.40, 0.02); Li (-0.00, 7.75, -0.08); H (2.65, -0.06, -0.06); H (2.64, 1.33, 0.03); H (2.77, 2.58, 0.08); H (2.83, 3.80, -0.06); H (2.64, 5.26, 0.12); H (2.72, 6.49, 0.11); H (2.75, 7.64, 0.01); Li (1.46, 1.48, -0.03); H (1.33, 4.19, -0.05); Li (1.40, 6.57, 0.13)

Relaxed: HLi6, HLi2 and 3 H2
Energy released: 31.2 eV, ±2%

Relaxed positions (Å):
Li -2.02 0.59 -0.11
Li 0.38 2.28 -0.21
Li -2.06 3.64 -0.26
Li -0.07 5.58 -0.19
Li -3.15 6.50 0.10
Li -0.83 8.59 0.11
H 5.07 -1.24 0.15
H 5.16 -1.97 0.22
H 5.67 1.76 0.17
H 4.93 1.74 0.18
H 3.77 8.68 0.05
H 3.40 9.32 0.12
H 0.66 9.43 0.11
Li 0.75 -0.62 -0.02
H -0.28 3.85 -0.32
Li 1.75 8.14 -0.04

Heated to 2200 K, 1.5 ps at each temperature: HLi4, Li3, 3 H2 (hydrogen), Li and H

---

Wheel of single atoms of C, H, N and O, C7H6N6O7

Start (Å):
C 3.77 -0.06 0.04
O 2.70 2.30 0.02
H 1.85 3.21 0.09
C 0.54 3.62 -0.16
N -0.65 3.57 0.07
O -1.95 3.22 -0.02
H -2.77 2.33 -0.08
C -3.54 1.21 0.00
N -3.77 -0.10 0.05
O -3.36 -1.35 0.06
H -2.70 -2.40 -0.01
C -1.91 -3.21 -0.01
N -0.63 -3.62 0.00
O 0.57 -3.60 0.02
H 1.82 -3.23 0.08
C 2.79 -2.33 0.03
N 3.32 -1.30 0.01
O -2.52 0.03 0.06
H -1.19 0.04 0.04
C -0.01 -0.02 0.05
N 1.22 0.02 -0.02
O 2.48 0.00 0.04
H 0.00 -2.44 0.08
C -0.01 -1.33 0.11
N -0.04 1.24 0.02
O 0.01 2.45 -0.04

Relaxed: CHNO2, C2HNO, 2 CHNO, CNO, CHN and HO
Energy released: 1039 kcal/mol, ±2%

Heated to 2200 K, 1.5 ps at each temperature: C2H2N2O2, CHNO2, 2 CHNO, CHN and CO

---

Wheel of single atoms of H, Na and O, Na9H9O9

Start (Å):
O (4.91, -0.02, -0.05); H (4.53, 1.69, 0.03); Na (3.55, 3.10, 0.20); O (2.36, 4.16, 0.03); H (0.81, 4.61, 0.10); Na (-0.86, 4.61, -0.06); O (-2.45, 4.22, -0.04); H (-3.60, 3.05, 0.03); Na (-4.40, 1.74, 0.06); O (-4.84, 0.02, -0.04); H (-4.36, -1.70, 0.04); Na (-3.79, -3.02, 0.04); O (-2.45, -4.26, 0.05); H (-0.76, -4.79, 0.00); Na (0.77, -4.69, 0.07); O (2.47, -4.23, -0.04); H (3.61, -2.99, 0.07); Na (4.49, -1.63, -0.06); O (-3.13, 0.11, -0.00); H (-1.67, 0.11, -0.06); Na (-0.00, 0.07, 0.01); O (1.58, -0.02, -0.06); H (3.26, 0.01, 0.06); Na (-0.08, -3.19, -0.03); O (0.08, -1.69, 0.09); H (-0.03, 1.60, 0.06); Na (0.01, 3.22, 0.06)

Relaxed: Na9H9O9
Energy released: 6414 kJ/mol, ±2%